## Torsional energies (computed, isolated molecules, the rest relaxed at each angle, atoms numbered as in the SMILES, hydrogens last, from a machine-learned potential, ±0.1 kcal/mol)

### Nc1nc(=O)[nH]cc1Br

| H10-N1-C2-N3 angle (degrees) | energy (kcal/mol) |
| --- | --- |
| 0 | 0.0 |
| 30 | 1.1 |
| 60 | 6.1 |
| 90 | 10.7 |
| 120 | 4.5 |
| 150 | 0.7 |
| 180 | 0.0 |
| 210 | 0.7 |
| 240 | 4.5 |
| 270 | 10.7 |
| 300 | 6.1 |
| 330 | 1.1 |

### CC(=O)[C@@H]1NC(=O)NC1=O

| C1-C2-C4-N5 angle (degrees) | energy (kcal/mol) |
| --- | --- |
| 0 | 5.2 |
| 30 | 3.6 |
| 60 | 3.2 |
| 90 | 3.4 |
| 120 | 3.4 |
| 150 | 1.4 |
| 180 | 0.0 |
| 210 | 1.7 |
| 240 | 4.7 |
| 270 | 6.1 |
| 300 | 6.9 |
| 330 | 6.9 |